Bonds broken and formed (calculated, gas phase, 298.15 K, bond dissociation enthalpies in kJ/mol, from a machine-learned potential, ±2 kJ/mol):

O=C(CCCl)OP(=O)(O)O + methane, C -> acetyl phosphate, CC(=O)OP(=O)(O)O + chloroethane, CCCl; broken C-C in O=C(CCCl)OP(=O)(O)O 396, C-H in methane, C 438; formed C-C in acetyl phosphate, CC(=O)OP(=O)(O)O 406, C-H in chloroethane, CCCl 425; ΔH 834 - 831 = 3 kJ/mol